# Conformers, computed (isolated molecules, atoms numbered as in the SMILES, hydrogens last, ±0.004 eV)

## Nc1ccc2ccc(Cc3ccccc3)nc2c1

conformer,shape,energy above the lowest (eV)
1,H19-N1-C2-C3 30°; C7-C8-C9-C10 -76°; C8-C9-C10-C11 120°,0.000
2,H19-N1-C2-C3 -31°; C7-C8-C9-C10 -69°; C8-C9-C10-C11 112°,0.000
3,H19-N1-C2-C3 30°; C7-C8-C9-C10 -73°; C8-C9-C10-C11 109°,0.001
4,H19-N1-C2-C3 30°; C7-C8-C9-C10 61°; C8-C9-C10-C11 -117°,0.002
5,H19-N1-C2-C3 161°; C7-C8-C9-C10 16°; C8-C9-C10-C11 -98°,0.026

## Nc1ccc2ccc(O)nc2c1

conformer,shape,energy above the lowest (eV)
1,H13-N1-C2-C3 -28°; C7-C8-O9-H19 -180°,0.000
2,H13-N1-C2-C3 -29°; C7-C8-O9-H19 0°,0.231

## Nc1ccc2ccc(S)cc2n1

conformer,shape,energy above the lowest (eV)
1,H13-N1-C2-C3 -28°; C7-C8-S9-H19 -179°,0.000
2,H13-N1-C2-C3 28°; C7-C8-S9-H19 3°,0.011